Conformers, computed (gas phase, atoms numbered as in the SMILES, hydrogens last, ±0.4 kJ/mol):

OC[C@@H]1C=C[C@H](F)C=C1:

| conformer | shape | energy above the lowest (kJ/mol) |
| --- | --- | --- |
| 1 | H10-O1-C2-C3 45°; O1-C2-C3-C4 58° | 0.00 |
| 2 | H10-O1-C2-C3 -173°; O1-C2-C3-C4 -172° | 0.94 |
| 3 | H10-O1-C2-C3 -80°; O1-C2-C3-C4 -174° | 2.16 |
| 4 | H10-O1-C2-C3 180°; O1-C2-C3-C4 64° | 8.13 |

OC[C@@H]1C=C[C@H](c2cccs2)C=C1:

| conformer | shape | energy above the lowest (kJ/mol) |
| --- | --- | --- |
| 1 | H14-O1-C2-C3 51°; O1-C2-C3-C4 63°; C5-C6-C7-C8 -42° | 0.00 |
| 2 | H14-O1-C2-C3 50°; O1-C2-C3-C4 61°; C5-C6-C7-C8 123° | 0.87 |
| 3 | H14-O1-C2-C3 -75°; O1-C2-C3-C4 -175°; C5-C6-C7-C8 118° | 4.05 |
| 4 | H14-O1-C2-C3 -174°; O1-C2-C3-C4 -172°; C5-C6-C7-C8 117° | 4.51 |
| 5 | H14-O1-C2-C3 -69°; O1-C2-C3-C4 -61°; C5-C6-C7-C8 117° | 5.96 |